Geometry (calculated, gas phase, Å, at the energy minimum)

**C=C[C@]1(CO)N[C@@H](NC)S[C@@H](C#N)[C@]1(C(=O)OC)C(F)(F)F, C12H16F3N3O3S**

Rotational constants (GHz): 0.367, 0.265, 0.243

38
C12H16F3N3O3S
C 1.3240 -0.8693 0.8727
C -0.0065 -0.0473 1.0249
H 0.8456 1.5113 1.9377
O -0.7962 -2.7081 0.3125
H -2.3507 -3.4292 -2.9378
O -1.7057 -2.0449 -1.6228
N 0.2611 1.3867 1.1193
H 2.6574 0.4805 1.1725
F -2.5227 1.2878 0.8456
H 1.6305 -0.9505 -0.1711
H -2.4784 -3.9302 -1.2255
N 2.2061 1.7355 -0.3495
H -0.9084 1.3960 3.2632
S -0.3462 2.1639 -1.3602
F -3.2200 0.2597 -0.8957
H -1.4725 0.2868 -2.1695
C -1.1383 -1.8339 -0.4339
H 0.8988 3.1562 0.3406
C -1.0142 -0.3184 -0.1560
H 2.3630 3.1577 -1.9371
H 2.1946 0.9214 -0.9528
H -0.6923 -1.5567 2.4648
H -0.8918 -3.9097 -2.0236
C -0.6249 0.3812 -1.4949
N 1.3822 -0.7562 -2.7435
C -0.9587 0.3206 3.3464
C -0.6023 -0.4855 2.3507
F -3.0585 -0.7904 0.9657
H 3.8836 2.4519 -1.3611
C 0.8479 2.1126 0.0258
C -1.8652 -3.4308 -1.9699
H -1.3325 -0.0956 4.2702
C 0.4946 -0.2711 -2.1811
C -2.4632 0.1356 0.2060
O 2.3451 -0.2993 1.6549
H 3.0461 3.6486 -0.3734
H 1.1634 -1.8765 1.2387
C 2.9050 2.8095 -1.0527

**C=Cc1ccc([C@H](O)C2CCCCCC2)c(C(C)=O)c1, C18H24O2**

Rotational constants (GHz): 0.527, 0.203, 0.177

44
C18H24O2
C -1.2248 0.7845 0.5932
H 2.1895 0.1201 1.5722
H -2.5162 2.4743 0.3383
H -0.8950 -1.7111 -4.1199
C -2.2358 -0.6707 3.0028
H -0.5202 1.1212 1.3618
C 1.2030 -0.7792 -1.5291
H 5.3300 2.3341 -0.9579
O -0.3585 -2.5447 -1.8774
C -1.2792 -0.7486 0.5888
H -3.2507 -1.3255 1.2364
H -0.7975 1.1142 -0.3557
H -3.3726 0.9502 0.3407
H 0.4353 -1.0529 1.8118
C 4.2270 1.2907 -2.4398
C -2.8774 1.7260 2.3021
H 5.9079 2.5255 -2.6967
C 0.1365 -1.3201 0.7945
H -1.6328 -1.0756 -0.3917
C 5.2044 2.0904 -2.0033
C 3.1828 0.6982 -0.2218
C 2.2029 -0.1048 -2.2386
H -4.2105 0.1074 2.7667
H 4.1551 1.0953 -3.5040
H 2.2172 -0.1645 -3.3183
C 2.1882 0.0504 0.4924
C 1.1812 -0.6986 -0.1204
C 3.2067 0.6325 -1.6152
H -3.3598 0.7647 4.1478
O 0.1818 -2.7320 0.7687
H -1.9692 -2.4011 1.7345
H -0.1415 -0.1102 -3.8740
C 0.2305 -1.5787 -2.3322
H -1.2334 -0.3176 3.2644
H -3.7008 2.4389 2.3852
H -2.0080 2.2063 2.7622
C -3.2369 0.4785 3.1008
C -2.5591 1.4983 0.8250
H 3.9422 1.2517 0.3126
C -0.0126 -1.1857 -3.7695
H 0.8359 -1.4831 -4.3861
H -0.0371 -2.9851 -0.1391
H -2.4966 -1.4145 3.7572
C -2.2317 -1.3490 1.6302

**C[C@H]1[C@@H]2[C@H](CO)CCN[C@H]2N1[C@H](C)[C@H](F)NN, C11H23FN4O**

Rotational constants (GHz): 0.699, 0.315, 0.254

40
C11H23FN4O
H 1.4359 -1.7459 -0.8497
C -2.6707 -0.0798 -2.0303
C -1.3765 0.2876 0.1290
C -2.3265 0.8739 -0.9016
C -0.6116 2.7727 -0.4667
C -1.5995 2.1318 -1.4569
H 3.3823 1.9456 0.4881
H -1.4634 -1.2159 2.5139
C 2.8010 -0.4310 0.0887
H -1.0518 1.8585 -2.3631
C 0.0586 0.5162 -0.2766
N 0.5397 1.8794 -0.1431
H -1.1614 3.0443 0.4406
H -4.2434 -0.9318 -1.2676
H 4.7052 1.2821 1.1849
C -0.9183 -1.1511 0.4435
C 1.6037 -1.3728 0.1722
H 2.2471 0.2214 1.8957
H -2.3271 2.8879 -1.7521
N 3.0933 0.1531 1.3491
H 0.7905 2.0275 0.8287
H 1.0347 -3.2669 1.0242
H 1.9378 -2.2218 2.1291
H -2.5672 -2.0793 1.4256
H -1.0101 -2.7892 1.8533
H -0.2228 3.6937 -0.8977
F 3.9054 -1.1558 -0.3587
N 3.7132 1.4320 1.3021
H -3.2610 1.1804 -0.4222
C -1.5208 -1.8537 1.6327
N 0.4654 -0.5772 0.6164
C 1.8522 -2.5517 1.0958
H -3.2279 0.4482 -2.8105
H -1.5229 0.7804 1.0932
H -0.9533 -1.7830 -0.4517
H 2.7737 -3.0554 0.8137
H 2.6336 0.3308 -0.6818
O -3.3850 -1.2218 -1.5818
H -1.7577 -0.4642 -2.4870
H 0.2055 0.2010 -1.3215